Conformers (computed, gas phase, atoms numbered as in the SMILES, hydrogens last, ±0.4 kJ/mol):

O=C(Nc1ccccc1F)[C@H]1CCC[C@H]1/C=N\O

| conformer | shape | energy above the lowest (kJ/mol) |
| --- | --- | --- |
| 1 | O1-C2-N3-C4 -8°; C2-N3-C4-C5 14°; O1-C2-C11-C12 -31°; C14-C15-C16-N17 -167°; C16-N17-O18-H33 179°; hydrogen bond N3-H···O18 2.25 Å | 0.0 |
| 2 | O1-C2-N3-C4 -7°; C2-N3-C4-C5 10°; O1-C2-C11-C12 -26°; C14-C15-C16-N17 179°; C16-N17-O18-H33 178°; hydrogen bond N3-H···O18 2.21 Å | 2.9 |
| 3 | O1-C2-N3-C4 -8°; C2-N3-C4-C5 14°; O1-C2-C11-C12 -23°; C14-C15-C16-N17 -162°; C16-N17-O18-H33 -179°; hydrogen bond N3-H···O18 2.16 Å | 5.4 |
| 4 | O1-C2-N3-C4 2°; C2-N3-C4-C5 0°; O1-C2-C11-C12 -80°; C14-C15-C16-N17 -165°; C16-N17-O18-H33 178° | 9.7 |

O=C(Nc1ccccc1F)[C@H]1CCC[C@@H]1/C=N/O

| conformer | shape | energy above the lowest (kJ/mol) |
| --- | --- | --- |
| 1 | O1-C2-N3-C4 -4°; C2-N3-C4-C5 8°; O1-C2-C11-C12 -20°; C14-C15-C16-N17 -129°; C16-N17-O18-H33 176°; hydrogen bond N3-H···N17 2.10 Å | 0.0 |
| 2 | O1-C2-N3-C4 1°; C2-N3-C4-C5 -4°; O1-C2-C11-C12 8°; C14-C15-C16-N17 143°; C16-N17-O18-H33 -178°; hydrogen bond N3-H···N17 2.20 Å | 5.4 |

O=C(Nc1ccccc1F)[C@H]1CCC[C@@H]1/C=N\O

| conformer | shape | energy above the lowest (kJ/mol) |
| --- | --- | --- |
| 1 | O1-C2-N3-C4 -3°; C2-N3-C4-C5 6°; O1-C2-C11-C12 -13°; C14-C15-C16-N17 171°; C16-N17-O18-H33 -177°; hydrogen bond N3-H···O18 2.02 Å | 0.0 |
| 2 | O1-C2-N3-C4 4°; C2-N3-C4-C5 -2°; O1-C2-C11-C12 -86°; C14-C15-C16-N17 -66°; C16-N17-O18-H33 179° | 14.1 |
| 3 | O1-C2-N3-C4 -2°; C2-N3-C4-C5 3°; O1-C2-C11-C12 -46°; C14-C15-C16-N17 -57°; C16-N17-O18-H33 179° | 14.1 |

CONC(=O)NC1CC1

| conformer | shape | energy above the lowest (kJ/mol) |
| --- | --- | --- |
| 1 | C1-O2-N3-C4 -122°; O2-N3-C4-O5 -161°; N3-C4-N6-C7 -177°; C4-N6-C7-C8 -147° | 0.0 |
| 2 | C1-O2-N3-C4 -126°; O2-N3-C4-O5 -161°; N3-C4-N6-C7 173°; C4-N6-C7-C8 70° | 1.9 |
| 3 | C1-O2-N3-C4 -124°; O2-N3-C4-O5 -162°; N3-C4-N6-C7 180°; C4-N6-C7-C8 37° | 9.9 |
| 4 | C1-O2-N3-C4 -95°; O2-N3-C4-O5 25°; N3-C4-N6-C7 -11°; C4-N6-C7-C8 152° | 11.6 |